Effects of one substituent, calculated (gas phase, 298.15 K, ±2 kJ/mol)

Bond dissociation enthalpy

substituent: molecule; product; bond dissociation enthalpy (kJ/mol)
dimethylamino: COc1cocc1N(C)C; COc1[c]occ1N(C)C + [H]; 502
tert-butyl: COc1cocc1C(C)(C)C; COc1[c]occ1C(C)(C)C + [H]; 502
methylthio: COc1cocc1SC; COc1[c]occ1SC + [H]; 502
methoxy: COc1cocc1OC; COc1[c]occ1OC + [H]; 503
cyclopropyl: COc1cocc1C1CC1; COc1[c]occ1C1CC1 + [H]; 503
isopropyl: COc1cocc1C(C)C; COc1[c]occ1C(C)C + [H]; 503
benzyl: COc1cocc1Cc1ccccc1; COc1[c]occ1Cc1ccccc1 + [H]; 503
amino: COc1cocc1N; COc1[c]occ1N + [H]; 503
ethyl: CCc1cocc1OC; CCc1co[c]c1OC + [H]; 503
hydroxy: COc1cocc1O; COc1[c]occ1O + [H]; 503
methyl: COc1cocc1C; COc1[c]occ1C + [H]; 503
aminomethyl: COc1cocc1CN; COc1[c]occ1CN + [H]; 504
vinyl: C=Cc1cocc1OC; C=Cc1co[c]c1OC + [H]; 504
phenyl: COc1cocc1-c1ccccc1; COc1[c]occ1-c1ccccc1 + [H]; 504
fluoro: COc1cocc1F; COc1[c]occ1F + [H]; 504
acetoxy: COc1cocc1OC(C)=O; COc1[c]occ1OC(C)=O + [H]; 505
hydroxymethyl: COc1cocc1CO; COc1[c]occ1CO + [H]; 505
acetamido: COc1cocc1NC(C)=O; COc1[c]occ1NC(C)=O + [H]; 505
H: COc1ccoc1; COc1[c]occ1 + [H]; 505
bromo: COc1cocc1Br; COc1[c]occ1Br + [H]; 505
chloro: COc1cocc1Cl; COc1[c]occ1Cl + [H]; 505
acetyl: COc1cocc1C(C)=O; COc1[c]occ1C(C)=O + [H]; 505
carbamoyl: COc1cocc1C(N)=O; COc1[c]occ1C(N)=O + [H]; 506
ethynyl: C#Cc1cocc1OC; C#Cc1co[c]c1OC + [H]; 506
methoxycarbonyl: COC(=O)c1cocc1OC; COC(=O)c1co[c]c1OC + [H]; 506
carboxy: COc1cocc1C(=O)O; COc1[c]occ1C(=O)O + [H]; 507
formyl: COc1cocc1C=O; COc1[c]occ1C=O + [H]; 507
methylsulfonyl: COc1cocc1S(C)(=O)=O; COc1[c]occ1S(C)(=O)=O + [H]; 507
trifluoromethyl: COc1cocc1C(F)(F)F; COc1[c]occ1C(F)(F)F + [H]; 508
nitro: COc1cocc1[N+](=O)[O-]; COc1[c]occ1[N+](=O)[O-] + [H]; 508
cyano: COc1cocc1C#N; COc1[c]occ1C#N + [H]; 509

substituent: molecule; product; bond dissociation enthalpy (kJ/mol)
phenyl: C=CN1CCN(c2ccccc2)CC1; C=CN1C[CH]N(c2ccccc2)CC1 + [H]; 375
hydroxymethyl: C=CN1CCN(CO)CC1; C=CN1C[CH]N(CO)CC1 + [H]; 378
isopropyl: C=CN1CCN(C(C)C)CC1; C=CN1C[CH]N(C(C)C)CC1 + [H]; 385
tert-butyl: C=CN1CCN(C(C)(C)C)CC1; C=CN1C[CH]N(C(C)(C)C)CC1 + [H]; 387
vinyl: C=CN1CCN(C=C)CC1; C=CN1[CH]CN(C=C)CC1 + [H]; 387
aminomethyl: C=CN1CCN(CN)CC1; C=CN1C[CH]N(CN)CC1 + [H]; 389
H: C=CN1CCNCC1; C=CN1C[CH]NCC1 + [H]; 389
carbamoyl: C=CN1CCN(C(N)=O)CC1; C=CN1C[CH]N(C(N)=O)CC1 + [H]; 389
ethyl: C=CN1CCN(CC)CC1; C=CN1C[CH]N(CC)CC1 + [H]; 390
dimethylamino: C=CN1CCN(N(C)C)CC1; C=CN1C[CH]N(N(C)C)CC1 + [H]; 390
methyl: C=CN1CCN(C)CC1; C=CN1C[CH]N(C)CC1 + [H]; 390
benzyl: C=CN1CCN(Cc2ccccc2)CC1; C=CN1C[CH]N(Cc2ccccc2)CC1 + [H]; 392
methylthio: C=CN1CCN(SC)CC1; C=CN1C[CH]N(SC)CC1 + [H]; 392
cyclopropyl: C=CN1CCN(C2CC2)CC1; C=CN1C[CH]N(C2CC2)CC1 + [H]; 393
amino: C=CN1CCN(N)CC1; C=CN1C[CH]N(N)CC1 + [H]; 394
formyl: C=CN1CCN(C=O)CC1; C=CN1C[CH]N(C=O)CC1 + [H]; 394
acetyl: C=CN1CCN(C(C)=O)CC1; C=CN1C[CH]N(C(C)=O)CC1 + [H]; 394
carboxy: C=CN1CCN(C(=O)O)CC1; C=CN1C[CH]N(C(=O)O)CC1 + [H]; 395
ethynyl: C#CN1CCN(C=C)CC1; C#CN1[CH]CN(C=C)CC1 + [H]; 397
acetamido: C=CN1CCN(NC(C)=O)CC1; C=CN1C[CH]N(NC(C)=O)CC1 + [H]; 397
methoxycarbonyl: C=CN1CCN(C(=O)OC)CC1; C=CN1C[CH]N(C(=O)OC)CC1 + [H]; 397
nitro: C=CN1CCN([N+](=O)[O-])CC1; C=CN1C[CH]N([N+](=O)[O-])CC1 + [H]; 399
cyano: C=CN1CCN(C#N)CC1; C=CN1C[CH]N(C#N)CC1 + [H]; 401
methylsulfonyl: C=CN1CCN(S(C)(=O)=O)CC1; C=CN1C[CH]N(S(C)(=O)=O)CC1 + [H]; 401
trifluoromethyl: C=CN1CCN(C(F)(F)F)CC1; C=CN1C[CH]N(C(F)(F)F)CC1 + [H]; 403
hydroxy: C=CN1CCN(O)CC1; C=CN1C[CH]N(O)CC1 + [H]; 403
methoxy: C=CN1CCN(OC)CC1; C=CN1C[CH]N(OC)CC1 + [H]; 404
acetoxy: C=CN1CCN(OC(C)=O)CC1; C=CN1C[CH]N(OC(C)=O)CC1 + [H]; 405
mercapto: C=CN1CCN(S)CC1; C=CN1C[CH]N(S)CC1 + [H]; 405
fluoro: C=CN1CCN(F)CC1; C=CN1C[CH]N(F)CC1 + [H]; 407

Hydrolysis of the C(=O)-N bond with O

substituent: molecule; product; reaction enthalpy (kJ/mol)
fluoro: O=C(NCF)c1cccc(Br)c1; NCF + O=C(O)c1cccc(Br)c1; 0
chloro: O=C(NCCl)c1cccc(Br)c1; NCCl + O=C(O)c1cccc(Br)c1; 3
bromo: O=C(NCBr)c1cccc(Br)c1; NCBr + O=C(O)c1cccc(Br)c1; 3
cyano: N#CCNC(=O)c1cccc(Br)c1; N#CCN + O=C(O)c1cccc(Br)c1; 10
trifluoromethyl: O=C(NCC(F)(F)F)c1cccc(Br)c1; NCC(F)(F)F + O=C(O)c1cccc(Br)c1; 11
nitro: O=C(NC[N+](=O)[O-])c1cccc(Br)c1; NC[N+](=O)[O-] + O=C(O)c1cccc(Br)c1; 13
methoxy: COCNC(=O)c1cccc(Br)c1; COCN + O=C(O)c1cccc(Br)c1; 15
ethynyl: C#CCNC(=O)c1cccc(Br)c1; C#CCN + O=C(O)c1cccc(Br)c1; 17
acetoxy: CC(=O)OCNC(=O)c1cccc(Br)c1; CC(=O)OCN + O=C(O)c1cccc(Br)c1; 18
methylsulfonyl: CS(=O)(=O)CNC(=O)c1cccc(Br)c1; CS(=O)(=O)CN + O=C(O)c1cccc(Br)c1; 20
mercapto: O=C(NCS)c1cccc(Br)c1; NCS + O=C(O)c1cccc(Br)c1; 21
methylthio: CSCNC(=O)c1cccc(Br)c1; CSCN + O=C(O)c1cccc(Br)c1; 21
carboxy: O=C(O)CNC(=O)c1cccc(Br)c1; NCC(=O)O + O=C(O)c1cccc(Br)c1; 22
hydroxymethyl: O=C(NCCO)c1cccc(Br)c1; NCCO + O=C(O)c1cccc(Br)c1; 22
vinyl: C=CCNC(=O)c1cccc(Br)c1; C=CCN + O=C(O)c1cccc(Br)c1; 23
hydroxy: O=C(NCO)c1cccc(Br)c1; NCO + O=C(O)c1cccc(Br)c1; 23
methoxycarbonyl: COC(=O)CNC(=O)c1cccc(Br)c1; COC(=O)CN + O=C(O)c1cccc(Br)c1; 23
dimethylamino: CN(C)CNC(=O)c1cccc(Br)c1; CN(C)CN + O=C(O)c1cccc(Br)c1; 24
formyl: O=CCNC(=O)c1cccc(Br)c1; NCC=O + O=C(O)c1cccc(Br)c1; 24
H: CNC(=O)c1cccc(Br)c1; CN + O=C(O)c1cccc(Br)c1; 25
amino: NCNC(=O)c1cccc(Br)c1; NCN + O=C(O)c1cccc(Br)c1; 25
cyclopropyl: O=C(NCC1CC1)c1cccc(Br)c1; NCC1CC1 + O=C(O)c1cccc(Br)c1; 26
methyl: CCNC(=O)c1cccc(Br)c1; CCN + O=C(O)c1cccc(Br)c1; 26
phenyl: O=C(NCc1ccccc1)c1cccc(Br)c1; NCc1ccccc1 + O=C(O)c1cccc(Br)c1; 26
ethyl: CCCNC(=O)c1cccc(Br)c1; CCCN + O=C(O)c1cccc(Br)c1; 27
acetyl: CC(=O)CNC(=O)c1cccc(Br)c1; CC(=O)CN + O=C(O)c1cccc(Br)c1; 28
isopropyl: CC(C)CNC(=O)c1cccc(Br)c1; CC(C)CN + O=C(O)c1cccc(Br)c1; 28
tert-butyl: CC(C)(C)CNC(=O)c1cccc(Br)c1; CC(C)(C)CN + O=C(O)c1cccc(Br)c1; 29
benzyl: O=C(NCCc1ccccc1)c1cccc(Br)c1; NCCc1ccccc1 + O=C(O)c1cccc(Br)c1; 30
aminomethyl: NCCNC(=O)c1cccc(Br)c1; NCCN + O=C(O)c1cccc(Br)c1; 31